Conformers of CC(=O)N[C@@H]1CCc2cnccc2[C@H](C(F)(F)F)[C@@H]1C#N, computed (isolated molecules, atoms numbered as in the SMILES, hydrogens last, ±0.004 eV)

conformer	shape	relative energy (eV)
1	C1-C2-N4-C5 -175°; C2-N4-C5-C6 -160°; C13-C14-C15-F16 -70°	0.000
2	C1-C2-N4-C5 -177°; C2-N4-C5-C6 -159°; C13-C14-C15-F16 171°	0.006
3	C1-C2-N4-C5 172°; C2-N4-C5-C6 -86°; C13-C14-C15-F16 52°	0.044
4	C1-C2-N4-C5 180°; C2-N4-C5-C6 -164°; C13-C14-C15-F16 178°	0.147
5	C1-C2-N4-C5 9°; C2-N4-C5-C6 -145°; C13-C14-C15-F16 171°	0.230